# Vibrations (computed, isolated molecules, harmonic)

## C1C[C@@H]2CNC[C@@H]2CO1, C7H13NO

Frequencies (harmonic, cm-1): 99, 165, 199, 293, 329, 387, 417, 508, 571, 644, 685, 806, 816, 862, 881, 909, 936, 962, 1009, 1030, 1047, 1062, 1069, 1131, 1133, 1157, 1182, 1210, 1227, 1259, 1265, 1287, 1313, 1328, 1340, 1350, 1361, 1385, 1403, 1408, 1426, 1445, 1488, 1500, 1510, 1524, 1534, 2971, 2978, 2980, 3030, 3034, 3040, 3055, 3066, 3072, 3091, 3094, 3108, 3582
Zero-point energy: 125.7 kcal/mol
Entropy at 298.15 K (vibrations below 60 cm^-1 counted as 60): 358.2 J/(mol K)
Rotational constants (GHz): 2.895, 1.528, 1.239

## COc1cncc(S(C)(=O)=O)c1, C7H9NO3S

Frequencies (harmonic, cm-1): 31, 98, 107, 130, 209, 211, 243, 260, 285, 312, 323, 419, 445, 455, 502, 541, 585, 594, 680, 714, 779, 901, 915, 925, 968, 975, 980, 1032, 1077, 1120, 1177, 1183, 1194, 1215, 1264, 1305, 1352, 1353, 1382, 1454, 1460, 1462, 1470, 1494, 1508, 1516, 1614, 1632, 3028, 3060, 3100, 3167, 3171, 3176, 3183, 3200, 3225
Zero-point energy: 100.3 kcal/mol
Entropy at 298.15 K (vibrations below 60 cm^-1 counted as 60): 441.2 J/(mol K)
Rotational constants (GHz): 1.489, 0.560, 0.449

## O=C[C@@H]1CCC[C@@H]1/C=C/c1cccnn1, C12H14N2O

Frequencies (harmonic, cm-1): 24, 48, 57, 81, 89, 126, 162, 190, 230, 242, 326, 342, 358, 372, 491, 535, 574, 614, 637, 663, 755, 762, 793, 811, 822, 864, 876, 905, 913, 940, 954, 985, 990, 1006, 1016, 1029, 1043, 1052, 1064, 1113, 1122, 1157, 1172, 1180, 1194, 1213, 1240, 1253, 1277, 1291, 1307, 1319, 1326, 1334, 1348, 1382, 1396, 1420, 1428, 1474, 1493, 1498, 1518, 1596, 1628, 1703, 1773, 2909, 3030, 3049, 3060, 3064, 3073, 3095, 3108, 3126, 3166, 3177, 3191, 3202, 3215
Zero-point energy: 150.6 kcal/mol
Entropy at 298.15 K (vibrations below 60 cm^-1 counted as 60): 491.9 J/(mol K)
Rotational constants (GHz): 1.643, 0.255, 0.238

## O=C[C@@H]1CCC[C@@H]1/C=C\c1cccnn1, C12H14N2O

Frequencies (harmonic, cm-1): 28, 50, 56, 85, 101, 140, 156, 196, 205, 289, 326, 366, 374, 418, 531, 543, 579, 623, 638, 704, 732, 764, 767, 793, 815, 843, 855, 904, 914, 943, 955, 988, 990, 1004, 1011, 1031, 1042, 1053, 1065, 1102, 1114, 1146, 1172, 1174, 1202, 1210, 1239, 1246, 1266, 1282, 1302, 1305, 1332, 1338, 1365, 1389, 1418, 1420, 1446, 1479, 1492, 1498, 1519, 1587, 1628, 1688, 1771, 2903, 3051, 3059, 3063, 3068, 3074, 3094, 3105, 3122, 3154, 3178, 3189, 3197, 3213
Zero-point energy: 150.8 kcal/mol
Entropy at 298.15 K (vibrations below 60 cm^-1 counted as 60): 486.0 J/(mol K)
Rotational constants (GHz): 1.303, 0.338, 0.313

## C=C[C@@]1(C(=C)CO)OCC[C@@H]1S(C)(=O)=O, C10H16O4S

Frequencies (harmonic, cm-1): 49, 71, 105, 110, 122, 133, 160, 175, 195, 229, 236, 253, 284, 316, 326, 342, 362, 409, 457, 485, 516, 543, 591, 632, 647, 660, 700, 738, 746, 767, 819, 889, 938, 941, 947, 956, 968, 970, 979, 1001, 1033, 1038, 1042, 1069, 1081, 1105, 1128, 1158, 1176, 1215, 1230, 1238, 1268, 1304, 1310, 1329, 1340, 1354, 1362, 1373, 1402, 1436, 1444, 1456, 1460, 1465, 1492, 1511, 1529, 1684, 1698, 3035, 3053, 3064, 3086, 3086, 3106, 3110, 3140, 3152, 3156, 3165, 3171, 3186, 3248, 3262, 3735
Zero-point energy: 160.5 kcal/mol
Entropy at 298.15 K (vibrations below 60 cm^-1 counted as 60): 513.4 J/(mol K)
Rotational constants (GHz): 0.743, 0.573, 0.445